Bonds broken and formed, computed (gas phase, 298.15 K, bond dissociation enthalpies in kJ/mol, ±2 kJ/mol):

CN(CF)C(=O)CS(C)(=O)=O + C (methane) -> CN(C)C(=O)CS(C)(=O)=O + CF (fluoromethane)
Broken: N-C in CN(CF)C(=O)CS(C)(=O)=O 401.9, C-H in C (methane) 438.0
Formed: N-C in CN(C)C(=O)CS(C)(=O)=O 375.3, C-H in CF (fluoromethane) 422.7
ΔH = 839.9 - 798.0 = 41.9 kJ/mol